**Conformers of N#Cc1ccccc1CC[C@@H]1CCC[C@H]2SCNC[C@@H]2S1, calculated (gas phase, atoms numbered as in the SMILES, hydrogens last, ±0.4 kJ/mol)**

conformer	shape	ΔE (kJ/mol)
1	C7-C8-C9-C10 71°; C8-C9-C10-C11 69°; C9-C10-C11-C12 -161°; C14 on C15 equatorial; S21 on C20 equatorial	0.0
2	C7-C8-C9-C10 97°; C8-C9-C10-C11 175°; C9-C10-C11-C12 -170°; C14 on C15 equatorial; S21 on C20 equatorial	2.2
3	C7-C8-C9-C10 -75°; C8-C9-C10-C11 -69°; C9-C10-C11-C12 -75°; C14 on C15 equatorial; S21 on C20 equatorial	4.4
4	C7-C8-C9-C10 96°; C8-C9-C10-C11 -178°; C9-C10-C11-C12 -64°; C14 on C15 equatorial; S21 on C20 equatorial	5.9
5	C7-C8-C9-C10 107°; C8-C9-C10-C11 -61°; C9-C10-C11-C12 81°; C14 on C15 equatorial; S21 on C20 equatorial	6.6